Tautomeric equilibria (calculated, gas phase, 298.15 K, ±0.5 kcal/mol)

| tautomer A | tautomer B | ΔH (A to B) (kcal/mol) | ΔG (A to B) (kcal/mol) |
| --- | --- | --- | --- |
| N#CC1CC=C(O)C(CN)C1 | N#CC1CCC(=O)C(CN)C1 | -7.8 | -8.2 |
| N#CC1CCC(O)=C(CN)C1 | N#CC1CCC(=O)C(CN)C1 | -5.9 | -5.8 |